**Isomers (computed, gas phase, 298.15 K)**

C6H14NO4P (±0.2 kcal/mol)

| isomer | relative enthalpy (kcal/mol) |
| --- | --- |
| COP(=O)(OC)OC/C=C\CN | 0.0 |
| COP(=O)(OC)OC/C=C/CN | 1.5 |

C8H11NO2 (±0.2 kcal/mol)

| isomer | relative enthalpy (kcal/mol) |
| --- | --- |
| C#C[C@@H]1CCCC[C@H]1[N+](=O)[O-] | 0.0 |
| C#C[C@@H]1CCCC[C@@H]1[N+](=O)[O-] | 0.6 |

C12H19NO (±0.2 kcal/mol)

| isomer | relative enthalpy (kcal/mol) |
| --- | --- |
| CN(C)C#C[C@@]12CCC[C@@H]1COCC2 | 0.0 |
| CN(C)C#C[C@@]12CCC[C@H]1COCC2 | 0.3 |

C8H12OSi (±0.2 kcal/mol)

| isomer | relative enthalpy (kcal/mol) |
| --- | --- |
| C=C[C@@H]([SiH3])O/C=C\C#CC | 0.0 |
| C=C[C@@H]([SiH3])O/C=C/C#CC | 0.1 |

C10H9FO2 (±0.2 kcal/mol)

| isomer | relative enthalpy (kcal/mol) |
| --- | --- |
| O=C(O)c1cccc(/C=C/CF)c1 | 0.0 |
| O=C(O)c1cccc(/C=C\CF)c1 | 1.8 |

C6H9NO4 (±0.5 kcal/mol)

| isomer | relative enthalpy (kcal/mol) |
| --- | --- |
| CC(=O)COC(=O)CC(N)=O | 0.0 |
| NC[C@@H]1C[C@H](C(=O)O)OC1=O | 2.3 |
| N/C=C\C(=O)OCCC(=O)O | 2.5 |
| NC(=O)/C=C/C(=O)OCCO | 17.8 |
| COC(=O)C(=O)/C=C\[C@@H](N)O | 38.1 |

C4H7NO2 (±0.17 kcal/mol)

| isomer | relative enthalpy (kcal/mol) |
| --- | --- |
| CO[C@@H]1N[C@H]1C=O | 0.0 |
| CO[C@@H]1N[C@@H]1C=O | 1.9 |

C11H13BrO (±0.2 kcal/mol)

| isomer | relative enthalpy (kcal/mol) |
| --- | --- |
| Br[C@@H]1CCC[C@@H](c2ccccc2)O1 | 0.0 |
| Br[C@@H]1CCC[C@H](c2ccccc2)O1 | 3.3 |